Computed tautomers (isolated molecules, 298.15 K, ±0.02 eV)

tautomer A,tautomer B,ΔH (A to B) (eV),ΔG (A to B) (eV),B at equilibrium (%)
COC(O)=C1CC(OC)OC1=O,COC(=O)C1CC(OC)OC1=O,-0.470,-0.500,>99
COC(=O)C1=C(O)OC(OC)C1,COC(=O)C1CC(OC)OC1=O,-0.418,-0.443,>99